## Computed conformers (gas phase, atoms numbered as in the SMILES, hydrogens last, ±0.1 kcal/mol)

### O=Cc1cc(Cl)[nH]c1/N=N/c1ccnnc1

conformer,shape,relative energy (kcal/mol)
1,O1-C2-C3-C4 0°; N7-C8-N9-N10 0°; N9-N10-C11-C12 -176°,0.00
2,O1-C2-C3-C4 -180°; N7-C8-N9-N10 0°; N9-N10-C11-C12 0°,2.15
3,O1-C2-C3-C4 -179°; N7-C8-N9-N10 -1°; N9-N10-C11-C12 174°,3.04
4,O1-C2-C3-C4 1°; N7-C8-N9-N10 -178°; N9-N10-C11-C12 -169°,3.07

### O=Cc1cc(Cl)c(S)c(NO)c1

conformer,shape,relative energy (kcal/mol)
1,O1-C2-C3-C4 -179°; C5-C7-S8-H15 -18°; C7-C9-N10-O11 -165°; C9-N10-O11-H17 -121°,0.00
2,O1-C2-C3-C4 0°; C5-C7-S8-H15 -21°; C7-C9-N10-O11 -163°; C9-N10-O11-H17 -124°,0.00
3,O1-C2-C3-C4 -180°; C5-C7-S8-H15 -18°; C7-C9-N10-O11 65°; C9-N10-O11-H17 -126°,1.82

### O=Cc1cc(Cl)ncn1

conformer,shape,relative energy (kcal/mol)
1,O1-C2-C3-C4 0°,0.00
2,O1-C2-C3-C4 -180°,4.05

### O=Cc1cc(F)cc(/C=N\O)c1

conformer,shape,relative energy (kcal/mol)
1,O1-C2-C3-C4 -1°; C7-C8-C9-N10 180°; C9-N10-O11-H17 -180°,0.00
2,O1-C2-C3-C4 -180°; C7-C8-C9-N10 -1°; C9-N10-O11-H17 -180°,0.06
3,O1-C2-C3-C4 179°; C7-C8-C9-N10 180°; C9-N10-O11-H17 180°,0.78